## Vibrations, calculated (isolated molecules, harmonic)

### C[Si](C)(C)/C=C\c1nn[nH]n1, C6H12N4Si

Vibrational wavenumbers, cm⁻¹: 30, 74, 93, 134, 135, 156, 159, 179, 208, 209, 217, 253, 295, 451, 568, 580, 591, 668, 673, 683, 702, 709, 732, 747, 780, 804, 822, 871, 871, 882, 1020, 1032, 1064, 1133, 1188, 1202, 1258, 1282, 1284, 1293, 1356, 1391, 1455, 1462, 1465, 1466, 1475, 1483, 1489, 1506, 1663, 3024, 3030, 3030, 3104, 3105, 3106, 3107, 3109, 3140, 3141, 3166, 3663
Zero-point energy: 114.3 kcal/mol
Entropy at 298.15 K (vibrations below 60 cm^-1 counted as 60): 471.7 J/(mol K)
Rotational constants (GHz): 2.026, 0.555, 0.507

### N=C(CN)OCC(F)F, C4H8F2N2O

Vibrational wavenumbers, cm⁻¹: 50, 64, 88, 124, 212, 233, 264, 336, 375, 475, 525, 559, 593, 666, 834, 881, 921, 934, 994, 1029, 1117, 1120, 1136, 1151, 1170, 1189, 1309, 1323, 1353, 1375, 1410, 1445, 1463, 1484, 1492, 1666, 1731, 3033, 3091, 3094, 3145, 3163, 3487, 3531, 3620
Zero-point energy: 84.7 kcal/mol
Entropy at 298.15 K (vibrations below 60 cm^-1 counted as 60): 407.3 J/(mol K)
Rotational constants (GHz): 4.084, 0.733, 0.696

### C=C[C@H](O/C=C/CC(=O)O)c1ccco1, C11H12O4

Vibrational wavenumbers, cm⁻¹: 20, 29, 36, 49, 65, 76, 122, 164, 173, 247, 258, 300, 337, 374, 398, 463, 485, 521, 609, 628, 643, 660, 687, 694, 747, 799, 806, 826, 880, 892, 898, 934, 943, 950, 962, 986, 1010, 1019, 1033, 1104, 1127, 1152, 1161, 1190, 1203, 1231, 1244, 1256, 1301, 1311, 1331, 1341, 1355, 1370, 1420, 1433, 1461, 1466, 1544, 1636, 1697, 1717, 1821, 3035, 3039, 3096, 3149, 3174, 3190, 3208, 3244, 3260, 3272, 3294, 3772
Zero-point energy: 133.4 kcal/mol
Entropy at 298.15 K (vibrations below 60 cm^-1 counted as 60): 518.2 J/(mol K)
Rotational constants (GHz): 0.861, 0.316, 0.276

### COC1=CCCC1, C6H10O

Vibrational wavenumbers, cm⁻¹: 115, 170, 218, 255, 284, 451, 503, 613, 661, 786, 829, 898, 908, 932, 987, 1049, 1070, 1076, 1157, 1186, 1201, 1229, 1240, 1288, 1293, 1332, 1342, 1394, 1478, 1490, 1500, 1501, 1516, 1519, 1696, 3019, 3021, 3036, 3059, 3076, 3088, 3093, 3116, 3159, 3222
Zero-point energy: 94.4 kcal/mol
Entropy at 298.15 K (vibrations below 60 cm^-1 counted as 60): 341.1 J/(mol K)
Rotational constants (GHz): 6.190, 1.900, 1.518

### COc1ccc(CC(=O)/C=C/[S@](C)=O)cc1, C12H14O3S

Vibrational wavenumbers, cm⁻¹: 18, 23, 26, 64, 83, 103, 112, 145, 183, 219, 227, 235, 256, 292, 325, 346, 372, 397, 422, 434, 498, 517, 538, 584, 645, 670, 689, 725, 764, 775, 824, 833, 843, 876, 888, 949, 952, 957, 978, 982, 987, 1031, 1081, 1099, 1125, 1133, 1183, 1184, 1197, 1214, 1222, 1254, 1287, 1303, 1318, 1331, 1338, 1357, 1454, 1455, 1473, 1474, 1480, 1507, 1518, 1554, 1630, 1649, 1664, 1749, 3023, 3045, 3052, 3091, 3120, 3154, 3161, 3162, 3173, 3176, 3178, 3179, 3206, 3222
Zero-point energy: 148.6 kcal/mol
Entropy at 298.15 K (vibrations below 60 cm^-1 counted as 60): 546.7 J/(mol K)
Rotational constants (GHz): 0.745, 0.218, 0.185

### COc1ccc(CC(=O)/C=C\[S@](C)=O)cc1, C12H14O3S

Vibrational wavenumbers, cm⁻¹: 19, 26, 27, 66, 92, 117, 130, 152, 188, 203, 222, 252, 298, 307, 319, 342, 366, 385, 423, 442, 471, 524, 542, 617, 645, 662, 695, 714, 738, 755, 803, 826, 843, 863, 906, 948, 955, 957, 977, 982, 990, 1031, 1081, 1104, 1115, 1137, 1166, 1183, 1197, 1213, 1222, 1241, 1288, 1306, 1320, 1338, 1355, 1380, 1455, 1459, 1471, 1475, 1480, 1507, 1517, 1554, 1626, 1630, 1664, 1732, 3023, 3052, 3053, 3092, 3120, 3155, 3158, 3161, 3172, 3175, 3179, 3180, 3208, 3221
Zero-point energy: 148.7 kcal/mol
Entropy at 298.15 K (vibrations below 60 cm^-1 counted as 60): 541.5 J/(mol K)
Rotational constants (GHz): 1.201, 0.175, 0.172